Heart of single atoms of Ca and F, Ca10F10, calculated:

Start (Å):
F (0.05, 2.27, 0.03); Ca (0.96, 4.18, -0.00); F (2.92, 5.37, -0.03); Ca (5.05, 5.12, -0.01); F (6.64, 3.69, -0.00); Ca (7.17, 1.73, -0.03); F (6.52, -0.37, 0.03); Ca (5.18, -2.02, -0.03); F (3.51, -3.68, -0.03); Ca (1.93, -5.09, 0.05); F (0.61, -6.73, -0.06); Ca (-1.84, -5.14, 0.02); F (-3.54, -3.61, -0.05); Ca (-5.19, -2.05, -0.10); F (-6.47, -0.29, -0.06); Ca (-7.21, 1.56, -0.02); F (-6.67, 3.78, 0.01); Ca (-5.03, 5.18, 0.05); F (-2.90, 5.24, -0.05); Ca (-0.97, 4.20, -0.00)

Relaxed: Ca10F10
Energy released: 275 kcal/mol, ±2%

* * *

Star of single atoms of H and Li, H8Li12:

Start (Å):
Li (-0.47, 3.90, -0.09); Li (-1.07, 2.52, -0.00); H (-1.44, 0.84, -0.06); H (-2.04, -0.54, 0.07); Li (-2.48, -2.06, 0.05); Li (-2.87, -3.47, -0.03); Li (-1.30, -3.07, 0.05); Li (-0.15, -2.19, -0.05); Li (1.18, -1.33, 0.05); H (2.44, -0.38, 0.04); Li (3.68, 0.62, 0.09); Li (4.81, 1.40, -0.12); Li (2.32, 1.69, -0.01); H (0.85, 1.75, 0.12); H (-2.41, 1.67, 0.03); H (-3.79, 1.68, 0.08); H (-3.62, 0.58, 0.10); Li (1.48, -3.10, -0.02); Li (2.59, -4.11, -0.11); H (2.41, -1.95, 0.02)

Relaxed: H4Li12 and 2 H2 (hydrogen)
Energy released: 666 kcal/mol, ±2%

Heated to 2200 K, 1.5 ps at each temperature: H4Li8, 2 H2 (hydrogen), Li2 and 2 Li